Electron affinities of radicals, calculated (gas phase, 298.15 K, machine-learned potential, ±0.5 kcal/mol):

| radical | anion | electron affinity (kcal/mol) |
| --- | --- | --- |
| CC(C)(C)CC=C[CH]C#N | CC(C)(C)CC=C[CH-]C#N | 38.3 |
| [C]#Cc1cccc(CCF)c1 | [C-]#Cc1cccc(CCF)c1 | 76.3 |
| [C]#CC1CCCCC1C(N)=O | [C-]#CC1CCCCC1C(N)=O | 81.6 |
| C#CC1CCCC[C]1C(N)=O | C#CC1CCCC[C-]1C(N)=O | 36.6 |
| C#CC1CCCCC1C([NH])=O | C#CC1CCCCC1C([NH-])=O | 70.6 |
| [NH]CC=NCCc1ccccc1 | [NH-]CC=NCCc1ccccc1 | 25.9 |
| O=C[C]1CCC(C(F)(F)F)C1 | O=C[C-]1CCC(C(F)(F)F)C1 | 42.5 |
| [CH2]C(=O)OCC(C)(C)S(C)(=O)=O | [CH2-]C(=O)OCC(C)(C)S(C)(=O)=O | 53.7 |
| [CH2]S(=O)(=O)C(C)(C)COC(C)=O | [CH2-]S(=O)(=O)C(C)(C)COC(C)=O | 55.3 |
| CN(C)C=CC([O])c1cccs1 | CN(C)C=CC([O-])c1cccs1 | 52.1 |